Geometry, computed (isolated molecules, Å, at the energy minimum):

COC(=O)CS(=O)(=O)NCC(C)=O, C6H11NO5S

24
COC(=O)CS(=O)(=O)NCC(C)=O
C 2.074 -3.396 -0.977
O 0.872 -2.983 -0.310
C 0.905 -1.739 0.169
O 1.861 -1.011 0.086
C -0.424 -1.384 0.787
S -0.298 -0.056 1.966
O 0.610 -0.508 2.963
O -1.632 0.339 2.294
N 0.386 1.206 1.201
C -0.428 2.190 0.527
C -0.900 1.816 -0.868
C -1.747 2.845 -1.563
O -0.611 0.755 -1.373
H 1.881 -4.405 -1.318
H 2.911 -3.374 -0.285
H 2.280 -2.736 -1.815
H -1.111 -1.086 -0.002
H -0.835 -2.233 1.330
H 1.248 0.926 0.746
H -1.301 2.400 1.144
H 0.138 3.121 0.460
H -1.986 2.511 -2.567
H -1.227 3.802 -1.601
H -2.667 2.999 -0.997

Rotational constants (GHz): 0.963, 0.535, 0.399

C=C(/C=C/COC)CF, C7H11FO

20
C=C(/C=C/COC)CF
C -2.670 -1.181 0.644
C -1.510 -1.088 -0.017
C -0.797 0.182 -0.118
C 0.371 0.376 -0.744
C 1.056 1.705 -0.813
O 2.363 1.667 -0.269
C 2.352 1.524 1.136
C -0.882 -2.281 -0.672
F -1.658 -3.412 -0.507
H -3.102 -0.306 1.109
H -3.196 -2.119 0.728
H -1.276 1.028 0.364
H 0.890 -0.444 -1.228
H 1.185 2.015 -1.849
H 0.450 2.462 -0.300
H 3.388 1.502 1.460
H 1.843 2.369 1.610
H 1.857 0.600 1.445
H -0.762 -2.114 -1.743
H 0.098 -2.486 -0.239

Rotational constants (GHz): 3.502, 0.627, 0.598